**Computed reaction enthalpies from bond strengths (isolated molecules, 298.15 K, bond dissociation enthalpies in kcal/mol, machine-learned potential, ±0.5 kcal/mol)**

CS(=O)(=O)c1ccc(N)cc1N + hydrogen ([H][H]) → ammonia (N) + CS(=O)(=O)c1ccccc1N: ΔH -9.6 kcal/mol
  broken: N-C in CS(=O)(=O)c1ccc(N)cc1N 106.1, H-H in hydrogen ([H][H]) 104.1
  formed: N-H in ammonia (N) 107.2, C-H in CS(=O)(=O)c1ccccc1N 112.6